## Enthalpies of isomers, calculated (gas phase, 298.15 K)

### C7H14BN7O2 (±1.1 kJ/mol)

isomer	enthalpy above the lowest of these (kJ/mol)
NN[C@@H]1C[C@H](/N=C/c2nn[nH]n2)[C@H](B(O)O)C1	0.0
NN[C@@H]1C[C@@H](/N=C/c2nn[nH]n2)[C@H](B(O)O)C1	9.2
NN[C@@H]1C[C@H](/N=C/c2nn[nH]n2)[C@@H](B(O)O)C1	19.1
NN[C@@H]1C[C@H](/N=C\c2nn[nH]n2)[C@@H](B(O)O)C1	20.1

### C11H8F3NO (±3 kJ/mol)

isomer	enthalpy above the lowest of these (kJ/mol)
CC(=O)c1c[nH]c2cc(C(F)(F)F)ccc12	0.0
COc1ccc2ccc(C(F)(F)F)cc2n1	23.4
Nc1ccc(-c2ccc(C(F)(F)F)cc2)o1	69.7
FC(F)(F)c1ccc(Oc2ccccc2)[nH]1	105.6
N#Cc1ccc(/C=C\OCC(F)(F)F)cc1	148.0
C#C[C@@H](Cc1ccc(C(F)(F)F)cc1)N=O	430.9

### C11H10O2 (±1 kJ/mol)

isomer	enthalpy above the lowest of these (kJ/mol)
O=CCC(=O)/C=C/c1ccccc1	0.0
O=CCC(=O)/C=C\c1ccccc1	18.5

### C15H16N2O5 (±1.3 kJ/mol)

isomer	enthalpy above the lowest of these (kJ/mol)
COC(=O)[C@@H]1Cc2oc3ccncc3c2CCC[C@H]1[N+](=O)[O-]	0.0
COC(=O)[C@@H]1Cc2oc3ccncc3c2CCC[C@@H]1[N+](=O)[O-]	2.6

### C7H10N2O (±1.9 kJ/mol)

isomer	enthalpy above the lowest of these (kJ/mol)
CNc1ccc(N)c(O)c1	0.0
C=C[C@@H](CO)c1cnc[nH]1	73.0
CC(C)c1cc(O)cnn1	85.4
Cc1cnnc(CCO)c1	94.0

### C13H23NS (±1 kJ/mol)

isomer	enthalpy above the lowest of these (kJ/mol)
C1CC[C@@H]2CN[C@@H]3CSCC[C@H]3[C@@H]2CC1	0.0
C1CC[C@@H]2CN[C@H]3CSCC[C@@H]3[C@@H]2CC1	2.6
C1CC[C@@H]2CN[C@@H]3CSCC[C@H]3[C@H]2CC1	26.3
C1CC[C@@H]2CN[C@@H]3CSCC[C@@H]3[C@H]2CC1	27.2

### C14H22N4O4S (±1.4 kJ/mol)

isomer	enthalpy above the lowest of these (kJ/mol)
CCO[C@@H]1S[C@](N)(C(=O)Oc2cncnn2)OC[C@@H]1C(C)(C)C	0.0
CCO[C@@H]1S[C@@](N)(C(=O)Oc2cncnn2)OC[C@@H]1C(C)(C)C	10.8
CCO[C@@H]1S[C@](N)(C(=O)Oc2cncnn2)OC[C@H]1C(C)(C)C	19.1

### C9H10FN3OS (±3 kJ/mol)

isomer	enthalpy above the lowest of these (kJ/mol)
O=C(N[C@@H]1CCSC1)c1ncncc1F	0.0
NCc1cc2nsnc2c(CCO)c1F	36.4